## Conformers (calculated, gas phase, atoms numbered as in the SMILES, hydrogens last, ±0.4 kJ/mol)

### C=C[C@@H](CC)S/C=C\SC

| conformer | shape | relative energy (kJ/mol) |
| --- | --- | --- |
| 1 | C1-C2-C3-C4 -10°; C2-C3-C4-C5 -174°; C2-C3-S6-C7 -66°; C3-S6-C7-C8 -140°; C7-C8-S9-C10 166° | 0.0 |
| 2 | C1-C2-C3-C4 -10°; C2-C3-C4-C5 -176°; C2-C3-S6-C7 -67°; C3-S6-C7-C8 -138°; C7-C8-S9-C10 166° | 0.1 |
| 3 | C1-C2-C3-C4 129°; C2-C3-C4-C5 -65°; C2-C3-S6-C7 64°; C3-S6-C7-C8 76°; C7-C8-S9-C10 -178° | 2.7 |
| 4 | C1-C2-C3-C4 128°; C2-C3-C4-C5 -172°; C2-C3-S6-C7 68°; C3-S6-C7-C8 78°; C7-C8-S9-C10 -178° | 3.7 |
| 5 | C1-C2-C3-C4 -8°; C2-C3-C4-C5 -172°; C2-C3-S6-C7 -61°; C3-S6-C7-C8 -171°; C7-C8-S9-C10 77° | 7.3 |

### C=C[C@@H](CC)S/C=C\c1ccccc1

| conformer | shape | relative energy (kJ/mol) |
| --- | --- | --- |
| 1 | C1-C2-C3-C4 123°; C2-C3-C4-C5 -174°; C2-C3-S6-C7 65°; C3-S6-C7-C8 164°; C7-C8-C9-C10 -158° | 0.0 |
| 2 | C1-C2-C3-C4 -9°; C2-C3-C4-C5 -174°; C2-C3-S6-C7 -64°; C3-S6-C7-C8 -160°; C7-C8-C9-C10 -25° | 0.5 |
| 3 | C1-C2-C3-C4 127°; C2-C3-C4-C5 -66°; C2-C3-S6-C7 58°; C3-S6-C7-C8 47°; C7-C8-C9-C10 35° | 5.6 |
| 4 | C1-C2-C3-C4 122°; C2-C3-C4-C5 -68°; C2-C3-S6-C7 168°; C3-S6-C7-C8 -177°; C7-C8-C9-C10 166° | 5.7 |
| 5 | C1-C2-C3-C4 127°; C2-C3-C4-C5 -171°; C2-C3-S6-C7 61°; C3-S6-C7-C8 47°; C7-C8-C9-C10 36° | 6.6 |

### C=C[C@@H](CC)S/C=C/c1ccco1

| conformer | shape | relative energy (kJ/mol) |
| --- | --- | --- |
| 1 | C1-C2-C3-C4 127°; C2-C3-C4-C5 -64°; C2-C3-S6-C7 64°; C3-S6-C7-C8 149°; C7-C8-C9-C10 -11° | 0.0 |
| 2 | C1-C2-C3-C4 125°; C2-C3-C4-C5 -67°; C2-C3-S6-C7 177°; C3-S6-C7-C8 147°; C7-C8-C9-C10 179° | 0.4 |
| 3 | C1-C2-C3-C4 119°; C2-C3-C4-C5 -175°; C2-C3-S6-C7 -71°; C3-S6-C7-C8 -143°; C7-C8-C9-C10 -178° | 2.5 |
| 4 | C1-C2-C3-C4 118°; C2-C3-C4-C5 -176°; C2-C3-S6-C7 -66°; C3-S6-C7-C8 -180°; C7-C8-C9-C10 179° | 4.3 |
| 5 | C1-C2-C3-C4 119°; C2-C3-C4-C5 -64°; C2-C3-S6-C7 -65°; C3-S6-C7-C8 -178°; C7-C8-C9-C10 180° | 4.4 |

### C=C[C@@H](CC)S/C=C/c1cccs1

| conformer | shape | relative energy (kJ/mol) |
| --- | --- | --- |
| 1 | C1-C2-C3-C4 -10°; C2-C3-C4-C5 -172°; C2-C3-S6-C7 -65°; C3-S6-C7-C8 -144°; C7-C8-C9-C10 -175° | 0.0 |
| 2 | C1-C2-C3-C4 127°; C2-C3-C4-C5 -173°; C2-C3-S6-C7 63°; C3-S6-C7-C8 147°; C7-C8-C9-C10 174° | 0.3 |
| 3 | C1-C2-C3-C4 128°; C2-C3-C4-C5 -64°; C2-C3-S6-C7 64°; C3-S6-C7-C8 145°; C7-C8-C9-C10 -17° | 2.9 |
| 4 | C1-C2-C3-C4 -17°; C2-C3-C4-C5 -68°; C2-C3-S6-C7 -65°; C3-S6-C7-C8 -145°; C7-C8-C9-C10 -175° | 3.0 |